Computed conformers (gas phase, atoms numbered as in the SMILES, hydrogens last, from a machine-learned potential, ±0.1 kcal/mol):

COC(=O)[C@@H](NCO)[C@@]12CNCN[C@@H]1C[C@@H](SC)C2:

{"conformer": "1", "shape": "C1-O2-C3-O4 -3°; O2-C3-C5-N6 144°; C3-C5-N6-C7 -58°; C5-N6-C7-O8 -165°; N6-C7-O8-H27 50°; C5 on C9 axial; C19 on C9 equatorial; C15 on C14 axial; hydrogen bond N11-H···N6 2.26 Å", "relative_energy_kcal_per_mol": 0.00}
{"conformer": "2", "shape": "C1-O2-C3-O4 -9°; O2-C3-C5-N6 142°; C3-C5-N6-C7 -63°; C5-N6-C7-O8 -59°; N6-C7-O8-H27 167°; C5 on C9 axial; C19 on C9 equatorial; C15 on C14 axial; hydrogen bond N11-H···O4 2.16 Å", "relative_energy_kcal_per_mol": 1.99}
{"conformer": "3", "shape": "C1-O2-C3-O4 2°; O2-C3-C5-N6 120°; C3-C5-N6-C7 -79°; C5-N6-C7-O8 60°; N6-C7-O8-H27 -80°; hydrogen bond N11-H···N6 2.23 Å", "relative_energy_kcal_per_mol": 2.36}
{"conformer": "4", "shape": "C1-O2-C3-O4 1°; O2-C3-C5-N6 141°; C3-C5-N6-C7 -86°; C5-N6-C7-O8 57°; N6-C7-O8-H27 -169°; hydrogen bond N11-H···O4 2.20 Å", "relative_energy_kcal_per_mol": 2.91}
{"conformer": "5", "shape": "C1-O2-C3-O4 0°; O2-C3-C5-N6 -36°; C3-C5-N6-C7 -75°; C5-N6-C7-O8 54°; N6-C7-O8-H27 65°", "relative_energy_kcal_per_mol": 3.03}

COC(=O)[C@@H](NCO)[C@@]12CNCN[C@@H]1C[C@H](SC)C2:

{"conformer": "1", "shape": "C1-O2-C3-O4 0°; O2-C3-C5-N6 144°; C3-C5-N6-C7 -76°; C5-N6-C7-O8 52°; N6-C7-O8-H27 60°; C5 on C9 equatorial; C19 on C9 axial; C15 on C14 equatorial", "relative_energy_kcal_per_mol": 0.00}
{"conformer": "2", "shape": "C1-O2-C3-O4 -1°; O2-C3-C5-N6 126°; C3-C5-N6-C7 -80°; C5-N6-C7-O8 59°; N6-C7-O8-H27 -81°; C5 on C9 equatorial; C19 on C9 axial; C15 on C14 equatorial", "relative_energy_kcal_per_mol": 1.73}
{"conformer": "3", "shape": "C1-O2-C3-O4 -2°; O2-C3-C5-N6 148°; C3-C5-N6-C7 -74°; C5-N6-C7-O8 -75°; N6-C7-O8-H27 -53°; C5 on C9 equatorial; C19 on C9 axial; C15 on C14 equatorial", "relative_energy_kcal_per_mol": 4.15}
{"conformer": "4", "shape": "C1-O2-C3-O4 -2°; O2-C3-C5-N6 134°; C3-C5-N6-C7 -56°; C5-N6-C7-O8 -167°; N6-C7-O8-H27 -80°; C5 on C9 axial; C19 on C9 equatorial; C15 on C14 axial; hydrogen bond N11-H···N6 2.28 Å", "relative_energy_kcal_per_mol": 5.90}
{"conformer": "5", "shape": "C1-O2-C3-O4 -3°; O2-C3-C5-N6 144°; C3-C5-N6-C7 -73°; C5-N6-C7-O8 -175°; N6-C7-O8-H27 51°", "relative_energy_kcal_per_mol": 6.62}

COC(=O)[C@@H](NCO)[C@@]12CNCN[C@H]1C[C@@H](SC)C2:

{"conformer": "1", "shape": "C1-O2-C3-O4 9°; O2-C3-C5-N6 -19°; C3-C5-N6-C7 -86°; C5-N6-C7-O8 -87°; N6-C7-O8-H27 65°; C5 on C9 axial; C19 on C9 equatorial; C15 on C14 equatorial; hydrogen bond N13-H···O4 2.02 Å", "relative_energy_kcal_per_mol": 0.00}
{"conformer": "2", "shape": "C1-O2-C3-O4 0°; O2-C3-C5-N6 165°; C3-C5-N6-C7 -79°; C5-N6-C7-O8 51°; N6-C7-O8-H27 49°; C5 on C9 axial; C19 on C9 equatorial; C15 on C14 equatorial; hydrogen bond O8-H···O4 2.25 Å", "relative_energy_kcal_per_mol": 0.30}
{"conformer": "3", "shape": "C1-O2-C3-O4 8°; O2-C3-C5-N6 -23°; C3-C5-N6-C7 -72°; C5-N6-C7-O8 -171°; N6-C7-O8-H27 53°; C5 on C9 axial; C19 on C9 equatorial; C15 on C14 equatorial; hydrogen bond N13-H···O4 2.04 Å", "relative_energy_kcal_per_mol": 1.22}
{"conformer": "4", "shape": "C1-O2-C3-O4 0°; O2-C3-C5-N6 -28°; C3-C5-N6-C7 -73°; C5-N6-C7-O8 171°; N6-C7-O8-H27 -50°; C5 on C9 axial; C19 on C9 equatorial; C15 on C14 equatorial; hydrogen bond N13-H···O4 2.16 Å", "relative_energy_kcal_per_mol": 4.37}
{"conformer": "5", "shape": "C1-O2-C3-O4 -1°; O2-C3-C5-N6 133°; C3-C5-N6-C7 -163°; C5-N6-C7-O8 -81°; N6-C7-O8-H27 -164°; C5 on C9 axial; C19 on C9 equatorial; C15 on C14 equatorial; hydrogen bond N11-H···O4 2.16 Å", "relative_energy_kcal_per_mol": 4.72}

CC(=O)[C@H]1C=C[C@@H](CC#N)C=C1:

{"conformer": "1", "shape": "C1-C2-C4-C5 -37°; C6-C7-C8-C9 63°", "relative_energy_kcal_per_mol": 0.00}
{"conformer": "2", "shape": "C1-C2-C4-C5 -75°; C6-C7-C8-C9 -176°", "relative_energy_kcal_per_mol": 0.61}
{"conformer": "3", "shape": "C1-C2-C4-C5 150°; C6-C7-C8-C9 -177°", "relative_energy_kcal_per_mol": 0.70}

C#CCc1ccc(CC=C)[nH]1:

{"conformer": "1", "shape": "C2-C3-C4-C5 -150°; C6-C7-C8-C9 131°; C7-C8-C9-C10 116°", "relative_energy_kcal_per_mol": 0.00}
{"conformer": "2", "shape": "C2-C3-C4-C5 155°; C6-C7-C8-C9 134°; C7-C8-C9-C10 117°", "relative_energy_kcal_per_mol": 0.08}
{"conformer": "3", "shape": "C2-C3-C4-C5 -157°; C6-C7-C8-C9 -112°; C7-C8-C9-C10 7°", "relative_energy_kcal_per_mol": 0.62}
{"conformer": "4", "shape": "C2-C3-C4-C5 155°; C6-C7-C8-C9 106°; C7-C8-C9-C10 -6°", "relative_energy_kcal_per_mol": 0.63}

NC(=O)c1nc(F)co1:

{"conformer": "1", "shape": "H10-N1-C2-O3 -2°; N1-C2-C4-N5 -1°", "relative_energy_kcal_per_mol": 0.00}
{"conformer": "2", "shape": "H10-N1-C2-O3 3°; N1-C2-C4-N5 -179°", "relative_energy_kcal_per_mol": 3.33}

12
NC(=O)c1nc(F)co1 conformer 1, 0.00 kcal/mol
N 0.536 2.237 -0.415
C -0.297 1.529 0.377
O -1.078 1.995 1.178
C -0.164 0.058 0.173
N 0.627 -0.545 -0.664
C 0.355 -1.862 -0.453
F 0.979 -2.797 -1.136
C -0.589 -2.015 0.503
O -0.928 -0.757 0.911
H 0.503 3.238 -0.372
H 1.138 1.767 -1.065
H -1.081 -2.848 0.963

12
NC(=O)c1nc(F)co1 conformer 2, 3.33 kcal/mol
N -0.998 0.699 -1.943
C 0.241 0.283 -1.581
O 1.183 0.192 -2.333
C 0.365 -0.061 -0.134
N 1.422 -0.472 0.489
C 0.988 -0.638 1.768
F 1.807 -1.055 2.706
C -0.322 -0.325 1.892
O -0.737 0.056 0.646
H -1.155 0.913 -2.910
H -1.759 0.721 -1.292
H -1.034 -0.314 2.692